## Geometry and vibrations, calculated (gas phase, Å, at the energy minimum)

### Cc1n[nH]c(CCC[C@@H]2C[C@@H](C)C[C@@H]2C=O)n1, C13H21N3O

38
Cc1n[nH]c(CCC[C@@H]2C[C@@H](C)C[C@@H]2C=O)n1 C13H21N3O
O 2.241 0.629 0.130
H -1.884 -0.514 -0.503
H 1.906 -0.301 1.870
H -0.326 -4.725 1.542
H -0.694 1.333 -3.535
C -1.235 5.758 -0.580
H 1.853 -1.700 -0.841
H -0.401 -2.479 -0.576
H -0.682 -4.241 3.202
H -2.176 5.696 -0.036
C 1.888 -0.340 0.765
N -1.476 3.518 -1.679
H -0.600 0.471 0.155
C -1.001 1.202 -2.495
H 0.912 -2.371 3.022
H 2.670 -2.799 1.499
C -0.750 4.398 -0.929
H 1.221 2.079 -0.882
C 0.089 -4.246 2.432
N 0.448 2.697 -1.078
H -1.411 6.342 -1.481
C -0.149 -1.628 0.066
C 1.677 -2.822 1.049
H 0.918 -4.859 2.787
C -0.799 -0.377 -0.506
H -0.498 6.266 0.035
C -0.573 -1.954 1.503
H -2.085 1.097 -2.501
N 0.424 3.940 -0.534
C -0.340 -0.049 -1.922
H -0.679 -1.024 2.067
C 1.398 -1.618 0.146
H -0.568 -0.892 -2.578
C 0.548 -2.834 2.103
H -1.542 -2.453 1.532
C -0.690 2.458 -1.750
H 0.745 0.070 -1.942
H 1.620 -3.728 0.442

Harmonic vibrations (cm^-1): 15, 32, 50, 69, 81, 106, 109, 126, 155, 192, 206, 231, 253, 264, 274, 308, 328, 365, 385, 417, 450, 485, 523, 612, 626, 645, 675, 712, 730, 742, 792, 823, 843, 880, 894, 915, 939, 982, 996, 1008, 1013, 1015, 1025, 1047, 1063, 1073, 1075, 1086, 1108, 1118, 1151, 1164, 1171, 1179, 1220, 1236, 1243, 1267, 1290, 1298, 1311, 1318, 1332, 1338, 1350, 1358, 1366, 1378, 1388, 1392, 1414, 1419, 1423, 1434, 1473, 1490, 1492, 1495, 1497, 1499, 1502, 1507, 1508, 1514, 1558, 1596, 1762, 2926, 3010, 3022, 3026, 3034, 3036, 3043, 3047, 3047, 3056, 3058, 3081, 3089, 3090, 3093, 3100, 3103, 3112, 3124, 3154, 3594
Zero-point energy: 208.8 kcal/mol
Entropy at 298.15 K (vibrations below 60 cm^-1 counted as 60): 557.9 J/(mol K)
Rotational constants (GHz): 1.067, 0.210, 0.202

### Cc1n[nH]c(CCC[C@@H]2C[C@@H](C)C[C@H]2C=O)n1, C13H21N3O

38
Cc1n[nH]c(CCC[C@@H]2C[C@@H](C)C[C@H]2C=O)n1 C13H21N3O
C -1.226 1.614 -0.324
C 1.163 -0.907 -0.820
C 5.940 1.565 0.995
O -0.525 1.603 0.662
H 2.052 -1.860 0.904
H -3.650 1.396 -1.151
C -3.764 -0.680 -0.436
H -4.706 -1.062 -0.832
H -1.151 0.480 -2.050
H -0.336 -1.836 -2.059
H -1.156 -0.735 0.650
H -1.576 2.578 -0.736
H 6.476 0.915 1.683
N 3.561 2.144 1.262
H 6.088 2.600 1.290
H 1.942 -1.351 -1.441
C 4.490 1.240 1.003
C -3.994 -0.176 0.984
N 4.007 -0.012 0.746
H -2.704 -2.250 -1.469
C 1.647 -0.886 0.634
C -1.674 0.400 -1.089
H 0.812 -0.671 1.300
C -0.149 -1.666 -0.995
C 2.699 0.140 0.857
H 1.515 1.841 1.284
C -3.204 0.419 -1.346
H -0.061 -2.654 -0.534
H -4.320 -0.986 1.636
H 1.041 0.121 -1.170
H -4.760 0.600 1.001
N 2.420 1.417 1.164
C -1.355 -0.944 -0.402
H -3.402 0.174 -2.389
H -3.084 0.248 1.412
C -2.663 -1.738 -0.503
H 6.358 1.414 0.002
H -2.748 -2.495 0.277

Harmonic vibrations (cm^-1): 29, 45, 61, 63, 97, 98, 110, 125, 156, 180, 215, 229, 248, 270, 296, 323, 352, 375, 388, 406, 427, 468, 590, 627, 656, 669, 700, 718, 739, 746, 774, 808, 827, 864, 905, 930, 944, 950, 995, 1006, 1009, 1022, 1024, 1036, 1053, 1069, 1073, 1080, 1114, 1116, 1138, 1144, 1164, 1187, 1196, 1216, 1247, 1259, 1281, 1293, 1312, 1319, 1326, 1338, 1345, 1354, 1377, 1382, 1389, 1401, 1412, 1418, 1422, 1424, 1485, 1487, 1490, 1490, 1494, 1497, 1501, 1505, 1509, 1515, 1558, 1600, 1763, 2932, 3006, 3014, 3024, 3032, 3035, 3044, 3054, 3055, 3062, 3065, 3073, 3084, 3091, 3096, 3107, 3112, 3123, 3123, 3153, 3626
Zero-point energy: 208.9 kcal/mol
Entropy at 298.15 K (vibrations below 60 cm^-1 counted as 60): 555.7 J/(mol K)
Rotational constants (GHz): 1.219, 0.210, 0.194